Calculated reaction enthalpies from bond strengths (isolated molecules, 298.15 K, bond dissociation enthalpies in kJ/mol, from a machine-learned potential, ±3 kJ/mol):

CC(=O)CNS(=O)(=O)c1cccc(C(C)C)c1 + Br → CBr + CC(C)c1cccc(S(=O)(=O)NCC=O)c1; broken C-C in CC(=O)CNS(=O)(=O)c1cccc(C(C)C)c1 363, Br-H in Br 365; formed C-Br in CBr 294, C-H in CC(C)c1cccc(S(=O)(=O)NCC=O)c1 377; ΔH 728 - 671 = 57 kJ/mol